# Bond lengths and angles (calculated, gas phase, atoms numbered as in the SMILES, hydrogens last)

## CCc1cc(C(C)C)cc(Cc2ccccc2)n1

bond: length (Å)
C1-C2: 1.527
C2-C3: 1.502
C3:C4: 1.391
C4:C5: 1.392
C5-C6: 1.509
C6-C7: 1.527
C6-C8: 1.528
C5:C9: 1.390
C9:C10: 1.393
C10-C11: 1.507
C11-C12: 1.510
C12:C13: 1.392
C13:C14: 1.393
C14:C15: 1.389
C15:C16: 1.393
C16:C17: 1.388
C10:N18: 1.336
N18:C3: 1.340
C17:C12: 1.397

angle: value (degrees)
C1-C2-C3: 111.3
C2-C3-C4: 121.7
C2-C3-N18: 116.0
C4-C3-N18: 122.3
C3-C4-C5: 120.0
C4-C5-C6: 121.3
C4-C5-C9: 117.1
C6-C5-C9: 121.6
C5-C6-C7: 111.5
C5-C6-C8: 110.7
C7-C6-C8: 110.8
C5-C9-C10: 119.7
C9-C10-C11: 120.4
C9-C10-N18: 122.8

## CCc1cc(C=O)cc(C(C)C)n1

bond: length (Å)
C1-C2: 1.527
C2-C3: 1.501
C3:C4: 1.395
C4:C5: 1.388
C5-C6: 1.483
C6=O7: 1.208
C5:C8: 1.390
C8:C9: 1.390
C9-C10: 1.508
C10-C11: 1.527
C10-C12: 1.526
C9:N13: 1.341
N13:C3: 1.336

angle: value (degrees)
C1-C2-C3: 111.2
C2-C3-C4: 121.8
C2-C3-N13: 116.3
C4-C3-N13: 121.9
C3-C4-C5: 118.8
C4-C5-C6: 119.9
C4-C5-C8: 119.1
C6-C5-C8: 121.0
C5-C6-O7: 124.0
C5-C8-C9: 118.6
C8-C9-C10: 121.5
C8-C9-N13: 122.1
C10-C9-N13: 116.4
C9-C10-C11: 110.2

## CCc1cc(CN)cc(OC)n1

bond: length (Å)
C1-C2: 1.526
C2-C3: 1.502
C3:C4: 1.382
C4:C5: 1.402
C5-C6: 1.506
C6-N7: 1.461
C5:C8: 1.379
C8:C9: 1.402
C9-O10: 1.349
O10-C11: 1.424
C9:N12: 1.316
N12:C3: 1.351

angle: value (degrees)
C1-C2-C3: 111.7
C2-C3-C4: 122.0
C2-C3-N12: 115.5
C4-C3-N12: 122.5
C3-C4-C5: 119.2
C4-C5-C6: 120.9
C4-C5-C8: 118.4
C6-C5-C8: 120.7
C5-C6-N7: 111.1
C5-C8-C9: 118.0
C8-C9-O10: 116.2
C8-C9-N12: 124.3
O10-C9-N12: 119.5
C9-O10-C11: 116.1